A molecule relaxed and distorted, calculated positions (Å). Atoms in the order of the SMILES, hydrogens last

O=C(/C=C\[C@H](O)c1ccc(Cl)cc1)CCO:

517 meV higher:
atom x y z
O1 0.432 -1.643 0.288
C2 -0.446 -1.890 -0.485
C3 -1.541 -0.894 -0.709
C4 -1.827 0.168 -0.017
C5 -1.053 0.714 1.176
O6 -2.103 1.268 1.990
C7 -0.052 1.737 0.734
C8 1.305 1.401 0.674
C9 2.228 2.380 0.208
C10 1.769 3.656 -0.127
Cl11 2.900 4.810 -0.681
C12 0.413 3.965 -0.106
C13 -0.492 3.024 0.358
C14 -0.550 -3.184 -1.235
C15 0.706 -4.063 -0.970
O16 0.802 -4.481 0.361
H17 -2.204 -1.163 -1.535
H18 -2.664 0.745 -0.277
H19 -0.557 -0.113 1.678
H20 -1.643 1.663 2.824
H21 1.611 0.455 0.939
H22 3.241 2.120 0.154
H23 0.085 4.976 -0.357
H24 -1.555 3.261 0.416
H25 -0.655 -2.949 -2.296
H26 -1.446 -3.695 -0.917
H27 1.585 -3.509 -1.311
H28 0.610 -5.018 -1.613
H29 0.998 -3.684 0.831

Relaxed:
atom x y z
O1 0.458 -1.655 0.313
C2 -0.455 -1.886 -0.465
C3 -1.555 -0.933 -0.721
C4 -1.819 0.166 -0.002
C5 -1.072 0.701 1.182
O6 -2.075 1.275 2.015
C7 -0.063 1.736 0.726
C8 1.292 1.426 0.652
C9 2.213 2.373 0.217
C10 1.765 3.635 -0.146
Cl11 2.904 4.821 -0.689
C12 0.417 3.967 -0.077
C13 -0.492 3.012 0.359
C14 -0.524 -3.191 -1.225
C15 0.698 -4.063 -1.004
O16 0.818 -4.478 0.341
H17 -2.209 -1.178 -1.547
H18 -2.671 0.776 -0.283
H19 -0.548 -0.105 1.695
H20 -1.638 1.659 2.778
H21 1.626 0.435 0.926
H22 3.266 2.139 0.163
H23 0.092 4.957 -0.359
H24 -1.542 3.262 0.427
H25 -0.652 -2.962 -2.287
H26 -1.428 -3.717 -0.908
H27 1.594 -3.525 -1.327
H28 0.616 -4.968 -1.602
H29 0.981 -3.677 0.848